Effects of one substituent (calculated, gas phase, 298.15 K, machine-learned potential, ±0.02 eV):

Bond dissociation enthalpy

substituent,molecule,product,bond dissociation enthalpy (eV)
aminomethyl,C=CC(F)OC(=O)CCN,C=C[C](F)OC(=O)CCN + [H],3.869
4-pyridyl,C=CC(F)OC(=O)Cc1ccncc1,C=C[C](F)OC(=O)Cc1ccncc1 + [H],3.879
H,C=CC(F)OC(C)=O,C=C[C](F)OC(C)=O + [H],3.895
propynyl,C=CC(F)OC(=O)CC#CC,C=C[C](F)OC(=O)CC#CC + [H],3.903
difluoromethyl,C=CC(F)OC(=O)CC(F)F,C=C[C](F)OC(=O)CC(F)F + [H],3.917
fluoro,C=CC(F)OC(=O)CF,C=C[C](F)OC(=O)CF + [H],3.921

substituent,molecule,product,bond dissociation enthalpy (eV)
methylthio,CSCNC(=O)C(N)F,CSC[N]C(=O)C(N)F + [H],4.659
aminomethyl,NCCNC(=O)C(N)F,NCC[N]C(=O)C(N)F + [H],4.663
H,CNC(=O)C(N)F,C[N]C(=O)C(N)F + [H],4.704
methyl,CCNC(=O)C(N)F,CC[N]C(=O)C(N)F + [H],4.704
dimethylamino,CN(C)CNC(=O)C(N)F,CN(C)C[N]C(=O)C(N)F + [H],4.704
isopropyl,CC(C)CNC(=O)C(N)F,CC(C)C[N]C(=O)C(N)F + [H],4.708
ethyl,CCCNC(=O)C(N)F,CCC[N]C(=O)C(N)F + [H],4.713
mercapto,NC(F)C(=O)NCS,NC(F)C(=O)[N]CS + [H],4.722
isopropenyl,C=C(C)CNC(=O)C(N)F,C=C(C)C[N]C(=O)C(N)F + [H],4.724
phenyl,NC(F)C(=O)NCc1ccccc1,NC(F)C(=O)[N]Cc1ccccc1 + [H],4.730
tert-butyl,CC(C)(C)CNC(=O)C(N)F,CC(C)(C)C[N]C(=O)C(N)F + [H],4.736
vinyl,C=CCNC(=O)C(N)F,C=CC[N]C(=O)C(N)F + [H],4.743
methoxy,COCNC(=O)C(N)F,COC[N]C(=O)C(N)F + [H],4.745
4-(trifluoromethyl)phenyl,NC(F)C(=O)NCc1ccc(C(F)(F)F)cc1,NC(F)C(=O)[N]Cc1ccc(C(F)(F)F)cc1 + [H],4.747
carboxy,NC(F)C(=O)NCC(=O)O,NC(F)C(=O)[N]CC(=O)O + [H],4.747
cyclopropyl,NC(F)C(=O)NCC1CC1,NC(F)C(=O)[N]CC1CC1 + [H],4.747
ethynyl,C#CCNC(=O)C(N)F,C#CC[N]C(=O)C(N)F + [H],4.748
amino,NCNC(=O)C(N)F,NC[N]C(=O)C(N)F + [H],4.750
benzyl,NC(F)C(=O)NCCc1ccccc1,NC(F)C(=O)[N]CCc1ccccc1 + [H],4.756
cyano,N#CCNC(=O)C(N)F,N#CC[N]C(=O)C(N)F + [H],4.765
methylsulfonyl,CS(=O)(=O)CNC(=O)C(N)F,CS(=O)(=O)C[N]C(=O)C(N)F + [H],4.770
methoxycarbonyl,COC(=O)CNC(=O)C(N)F,COC(=O)C[N]C(=O)C(N)F + [H],4.774
trifluoromethyl,NC(F)C(=O)NCC(F)(F)F,NC(F)C(=O)[N]CC(F)(F)F + [H],4.776
hydroxy,NC(F)C(=O)NCO,NC(F)C(=O)[N]CO + [H],4.780
fluoro,NC(F)C(=O)NCF,NC(F)C(=O)[N]CF + [H],4.794
hydroxymethyl,NC(F)C(=O)NCCO,NC(F)C(=O)[N]CCO + [H],4.795
acetyl,CC(=O)CNC(=O)C(N)F,CC(=O)C[N]C(=O)C(N)F + [H],4.811
carbamoyl,NC(=O)CNC(=O)C(N)F,NC(=O)C[N]C(=O)C(N)F + [H],4.814
chloro,NC(F)C(=O)NCCl,NC(F)C(=O)[N]CCl + [H],4.819
formyl,NC(F)C(=O)NCC=O,NC(F)C(=O)[N]CC=O + [H],4.824
2-oxopropyl,CC(=O)CCNC(=O)C(N)F,CC(=O)CC[N]C(=O)C(N)F + [H],4.824
acetoxy,CC(=O)OCNC(=O)C(N)F,CC(=O)OC[N]C(=O)C(N)F + [H],4.843
acetamido,CC(=O)NCNC(=O)C(N)F,CC(=O)NC[N]C(=O)C(N)F + [H],4.850
nitro,NC(F)C(=O)NC[N+](=O)[O-],NC(F)C(=O)[N]C[N+](=O)[O-] + [H],4.864
bromo,NC(F)C(=O)NCBr,NC(F)C(=O)[N]CBr + [H],4.881

Proton affinity

substituent,molecule,product,proton affinity (eV)
bromo,COCOCBr,COC[OH+]CBr,8.004
chloro,COCOCCl,COC[OH+]CCl,8.010
trifluoromethoxy,COCOCOC(F)(F)F,COC[OH+]COC(F)(F)F,8.014
methylsulfonyl,COCOCS(C)(=O)=O,COC[OH+]CS(C)(=O)=O,8.120
difluoromethyl,COCOCC(F)F,COC[OH+]CC(F)F,8.125
4-nitrophenyl,COCOCc1ccc([N+](=O)[O-])cc1,COC[OH+]Cc1ccc([N+](=O)[O-])cc1,8.253
4-cyanophenyl,COCOCc1ccc(C#N)cc1,COC[OH+]Cc1ccc(C#N)cc1,8.281
H,COCOC,COC[OH+]C,8.320
ethynyl,C#CCOCOC,C#CC[OH+]COC,8.330
4-pyridyl,COCOCc1ccncc1,COC[OH+]Cc1ccncc1,8.333
carboxy,COCOCC(=O)O,COC[OH+]CC(=O)O,8.340
fluoromethyl,COCOCCF,COC[OH+]CCF,8.343
4-(trifluoromethyl)phenyl,COCOCc1ccc(C(F)(F)F)cc1,COC[OH+]Cc1ccc(C(F)(F)F)cc1,8.375
silyl,COCOC[SiH3],COC[OH+]C[SiH3],8.387
phenoxy,COCOCOc1ccccc1,COC[OH+]COc1ccccc1,8.405
formyl,COCOCC=O,COC[OH+]CC=O,8.427
methyl,CCOCOC,CC[OH+]COC,8.452
vinyl,C=CCOCOC,C=CC[OH+]COC,8.453
4-chlorophenyl,COCOCc1ccc(Cl)cc1,COC[OH+]Cc1ccc(Cl)cc1,8.503
ethyl,CCCOCOC,CCC[OH+]COC,8.518
4-fluorophenyl,COCOCc1ccc(F)cc1,COC[OH+]Cc1ccc(F)cc1,8.520
propynyl,CC#CCOCOC,CC#CC[OH+]COC,8.528
isopropenyl,C=C(C)COCOC,C=C(C)C[OH+]COC,8.533
dimethylphosphino,COCOCP(C)C,COC[OH+]CP(C)C,8.539
cyclobutyl,COCOCC1CCC1,COC[OH+]CC1CCC1,8.549
tert-butyl,COCOCC(C)(C)C,COC[OH+]CC(C)(C)C,8.575
2-furyl,COCOCc1ccco1,COC[OH+]Cc1ccco1,8.589
2-thienyl,COCOCc1cccs1,COC[OH+]Cc1cccs1,8.590
allyl,C=CCCOCOC,C=CCC[OH+]COC,8.601
dihydroxyboryl,COCOCB(O)O,COC[OH+]CB(O)O,8.606
cyclopropyl,COCOCC1CC1,COC[OH+]CC1CC1,8.634
hydroxymethyl,COCOCCO,COC[OH+]CCO,8.635
trimethylsilyl,COCOC[Si](C)(C)C,COC[OH+]C[Si](C)(C)C,8.669
4-methoxyphenyl,COCOCc1ccc(OC)cc1,COC[OH+]Cc1ccc(OC)cc1,8.698
4-methylphenyl,COCOCc1ccc(C)cc1,COC[OH+]Cc1ccc(C)cc1,8.726
benzyl,COCOCCc1ccccc1,COC[OH+]CCc1ccccc1,8.815
methoxymethyl,COCCOCOC,COCC[OH+]COC,8.824
carboxymethyl,COCOCCC(=O)O,COC[OH+]CCC(=O)O,8.874
2-hydroxyethyl,COCOCCCO,COC[OH+]CCCO,9.073
2-oxopropyl,COCOCCC(C)=O,COC[OH+]CCC(C)=O,9.079